**Computed enthalpies of isomers (gas phase, 298.15 K)**

C19H33N3O2 (±4 kJ/mol)

isomer: ΔH relative to the lowest isomer listed (kJ/mol)
- O=C[C@]12C[C@H]([C@@H](O)[C@H]3C[C@@H]4CCCC[C@H]4CCCN3)N[C@H]1CCN2: 0.0
- CN[C@H]1NC[C@H]2C[C@](C)(C(C)C)[C@@H](C(=O)C3CCC3)[C@@H](/C=N/O)[C@@H]21: 190.8

C14H25NO4 (±1.2 kJ/mol)

- CC(=O)NCC(C)(C)[C@H]1C[C@H]2COCO[C@@H]2[C@H](O)C1: 0.0
- CC(=O)NCC(C)(C)[C@H]1C[C@H]2COCO[C@@H]2[C@@H](O)C1: 0.8
- CC(=O)NCC(C)(C)[C@H]1C[C@H]2COCO[C@H]2[C@@H](O)C1: 5.5
- CC(=O)NCC(C)(C)[C@H]1C[C@H]2COCO[C@H]2[C@H](O)C1: 29.4

C12H12N2 (±1 kJ/mol)

- N#CC/C=C(\c1ccncc1)C1CC1: 0.0
- N#CC/C=C(/c1ccncc1)C1CC1: 0.4

C13H17NO (±1 kJ/mol)

- CO/C(CC1CC1)=N/Cc1ccccc1: 0.0
- CO/C(CC1CC1)=N\Cc1ccccc1: 18.3

C9H14S (±0.8 kJ/mol)

- CS[C@H]1C[C@@H]1/C=C/C1CC1: 0.0
- CS[C@H]1C[C@H]1/C=C/C1CC1: 1.1
- CS[C@H]1C[C@@H]1/C=C\C1CC1: 2.9
- CS[C@H]1C[C@H]1/C=C\C1CC1: 5.2

C10H15ClN6O3S (±1.3 kJ/mol)

- CN(c1cnns1)[C@]1(OC[C@H]2CN2)C[C@H]([N+](=O)[O-])[C@@H](Cl)N1: 0.0
- CN(c1cnns1)[C@]1(OC[C@H]2CN2)C[C@@H]([N+](=O)[O-])[C@@H](Cl)N1: 13.5
- CN(c1cnns1)[C@]1(OC[C@@H]2CN2)C[C@H]([N+](=O)[O-])[C@H](Cl)N1: 21.9
- CN(c1cnns1)[C@]1(OC[C@H]2CN2)C[C@@H]([N+](=O)[O-])[C@H](Cl)N1: 32.9

C8H13P (±0.8 kJ/mol)

- CC#C[C@H]1C[C@@H]1P(C)C: 0.0
- CC#C[C@H]1C[C@H]1P(C)C: 3.1

C6H12O4 (±1.9 kJ/mol)

- O=C(O)[C@H](CO)CCCO: 0.0
- COC(=O)C[C@H](O)CCO: 17.0
- COC[C@H](CCO)C(=O)O: 40.2
- COCCC(=O)CC(O)O: 76.2
- COCCOCCC(=O)O: 81.2